## Conformers of O/N=C\c1ccccc1NC[C@@H]1C[C@@H]2CSCCC[C@@H]2CS1 (computed, gas phase, atoms numbered as in the SMILES, hydrogens last, ±0.1 kcal/mol)

conformer: shape, relative energy (kcal/mol)
1: H23-O1-N2-C3 -177°; N2-C3-C4-C5 134°; C8-C9-N10-C11 -4°; C9-N10-C11-C12 81°; N10-C11-C12-C13 -175°; C11 on C12 equatorial; C15 on C14 equatorial; C19 on C20 axial; hydrogen bond N10-H···O1 1.93 Å, 0.00
2: H23-O1-N2-C3 28°; N2-C3-C4-C5 134°; C8-C9-N10-C11 6°; C9-N10-C11-C12 -179°; N10-C11-C12-C13 69°, 2.14
3: H23-O1-N2-C3 177°; N2-C3-C4-C5 43°; C8-C9-N10-C11 35°; C9-N10-C11-C12 60°; N10-C11-C12-C13 -176°, 3.08
4: H23-O1-N2-C3 21°; N2-C3-C4-C5 143°; C8-C9-N10-C11 115°; C9-N10-C11-C12 176°; N10-C11-C12-C13 -176°, 3.62
5: H23-O1-N2-C3 -178°; N2-C3-C4-C5 -133°; C8-C9-N10-C11 7°; C9-N10-C11-C12 -177°; N10-C11-C12-C13 56°; hydrogen bond N10-H···O1 1.92 Å, 3.81